## Enthalpies of isomers (computed, isolated molecules, 298.15 K)

### C4H11BN2O3 (±0.2 kcal/mol)

isomer: enthalpy above the lowest of these (kcal/mol)
CO/C(CB(O)O)=N\CN: 3.2
CO/C(CB(O)O)=N/CN: 0.0

### C13H16N2O (±0.3 kcal/mol)

Nc1ccc([C@@H]2C(=O)N[C@H]2C2CCC2)cc1: 0.3
Nc1ccc([C@@H]2C(=O)N[C@@H]2C2CCC2)cc1: 0.0

### C8H12O3 (±0.2 kcal/mol)

C=CO[C@@H](/C=C\C(C)=O)CO: 0.8
C=CO[C@@H](/C=C/C(C)=O)CO: 0.0

### C13H23N3O (±0.7 kcal/mol)

CN(C)[C@@]1(CCO)CCCc2c[nH]nc2CC1: 41.9
O=C(NC1CCCC1)N[C@@H]1C[C@H]2CCN[C@H]2C1: 0.0

### C6H4F3NO3 (±0.2 kcal/mol)

N#CCOC(=O)/C=C\OC(F)(F)F: 2.8
N#CCOC(=O)/C=C/OC(F)(F)F: 0.0

### C5H8O4Si (±0.5 kcal/mol)

COC(=O)C(=O)CC(=O)[SiH3]: 21.0
O=C([SiH3])/C=C\[C@@H](O)C(=O)O: 15.3
O=C([SiH3])CCC(=O)C(=O)O: 6.0
CC(=O)OC(=O)CC(=O)[SiH3]: 4.1
O=C(O)CC(=O)CC(=O)[SiH3]: 3.6
O=CCC(=O)OC(=O)C[SiH3]: 1.0
O=C(O)COC(=O)/C=C\[SiH3]: 0.0

### C7H13FN2O2 (±0.2 kcal/mol)

C[C@@H](C[N+](=O)[O-])[C@@]1(F)CCNC1: 0.7
C[C@@H](C[N+](=O)[O-])[C@]1(F)CCNC1: 0.0

### C9H13NO2 (±0.5 kcal/mol)

CC(=O)C[C@@H]1C(=O)N[C@H]1C1CC1: 36.6
CC(=O)[C@@H]1C(=O)N[C@H]1C1CCC1: 35.3
C=CC[C@@H]1NC(=O)[C@H]1CC(C)=O: 30.0
CC[C@@H]1C(=O)NC(=O)[C@H]1C1CC1: 7.3
C=CC[C@@H]1C(=O)NC(=O)[C@H]1CC: 0.0